Computed reaction thermochemistry (gas phase, 298.15 K, from a machine-learned potential, ±3 kJ/mol)

| reaction | heat of reaction (kJ/mol) | Gibbs energy of reaction (kJ/mol) |
| --- | --- | --- |
| FC(F)(F)C(c1ccccc1)C1(Cl)CO1 + hydrogen chloride (Cl) → FC(F)(F)C(c1ccccc1)C1CO1 + chlorine (ClCl) | 119 | 115 |
| OCC(O)C(c1ccccc1)C(F)(F)F → FC(F)(F)C(c1ccccc1)C1CO1 + water (O) | 94 | 48 |
| methyloxirane (CC1CO1) + FC(F)(F)Cc1ccccc1 → FC(F)(F)C(c1ccccc1)C1CO1 + methane (C) | -4 | 7 |
| O=[N+]([O-])c1ccccc1C(C1CO1)C(F)(F)F + water (O) → FC(F)(F)C(c1ccccc1)C1CO1 + nitric acid (O[N+](=O)[O-]) | 112 | 105 |
| FC(F)(F)C(c1cccc(Cl)c1)C1CO1 + hydrogen chloride (Cl) → FC(F)(F)C(c1ccccc1)C1CO1 + chlorine (ClCl) | 122 | 119 |
| FC(F)(F)C(Cl)(c1ccccc1)C1CO1 + hydrogen chloride (Cl) → FC(F)(F)C(c1ccccc1)C1CO1 + chlorine (ClCl) | 96 | 90 |
| CC(c1ccccc1)C1CO1 + fluoroform (FC(F)F) → FC(F)(F)C(c1ccccc1)C1CO1 + methane (C) | -27 | -18 |
| O=[N+]([O-])c1cccc(C(C2CO2)C(F)(F)F)c1 + water (O) → FC(F)(F)C(c1ccccc1)C1CO1 + nitric acid (O[N+](=O)[O-]) | 126 | 119 |
| C=Cc1cccc(OC)c1 + bromoethane (CCBr) → COc1cccc(C=CCBr)c1 + methane (C) | -20 | -11 |
| COc1cccc(C=CCN)c1 + hydrogen bromide (Br) → COc1cccc(C=CCBr)c1 + ammonia (N) | -24 | -25 |
| COc1cccc(CCCBr)c1 → COc1cccc(C=CCBr)c1 + hydrogen ([H][H]) | 116 | 77 |
| COc1cccc(CC(Cl)CBr)c1 → COc1cccc(C=CCBr)c1 + hydrogen chloride (Cl) | 55 | 7 |
| COc1cccc(CC(O)CBr)c1 → COc1cccc(C=CCBr)c1 + water (O) | 42 | -9 |
| COc1cccc(C(Cl)CCBr)c1 → COc1cccc(C=CCBr)c1 + hydrogen chloride (Cl) | 55 | 6 |
| COc1cccc(C(Br)CCBr)c1 → COc1cccc(C=CCBr)c1 + hydrogen bromide (Br) | 64 | 15 |
| COc1cccc(CC(Br)CBr)c1 → COc1cccc(C=CCBr)c1 + hydrogen bromide (Br) | 63 | 15 |